**Computed electron affinities of radicals (isolated molecules, 298.15 K, ±0.02 eV)**

| radical | anion | electron affinity (eV) |
| --- | --- | --- |
| c1ncc2c(n1)C[N]CC2 | c1ncc2c(n1)C[N-]CC2 | 1.330 |
| CCC1C[C](C#N)CO1 | CCC1C[C-](C#N)CO1 | 1.539 |
| N=C(C[CH]C(=O)O)OCc1ccncc1 | N=C(C[CH-]C(=O)O)OCc1ccncc1 | 2.294 |
| N#Cc1cc([O])[nH]n1 | N#Cc1cc([O-])[nH]n1 | 2.990 |
| O=C([CH]S(=O)(=O)c1cscn1)NC1CCCCC1 | O=C([CH-]S(=O)(=O)c1cscn1)NC1CCCCC1 | 3.113 |
| O=C(CS(=O)(=O)c1cscn1)[N]C1CCCCC1 | O=C(CS(=O)(=O)c1cscn1)[N-]C1CCCCC1 | 3.230 |
| N#CC1=N[N]C(O)=C1 | N#Cc1cc(O)[n-]n1 | 3.483 |
| N=C(CCC([O])=O)OCc1ccncc1 | N=C(CCC(=O)[O-])OCc1ccncc1 | 3.899 |